Conformers of C=C(/C=N/[C@]12CCCN[C@@H]1OCSC2)c1cccnn1, calculated (isolated molecules, atoms numbered as in the SMILES, hydrogens last, from a machine-learned potential, ±0.004 eV):

| conformer | shape | relative energy (eV) |
| --- | --- | --- |
| 1 | C1-C2-C3-N4 171°; C3-N4-C5-C6 125°; C1-C2-C15-C16 141°; N4 on C5 axial; C14 on C5 equatorial; O11 on C10 equatorial; N4 on C5 axial; C6 on C5 equatorial; N9 on C10 equatorial | 0.000 |
| 2 | C1-C2-C3-N4 -175°; C3-N4-C5-C6 136°; C1-C2-C15-C16 -146°; N4 on C5 axial; C14 on C5 equatorial; O11 on C10 equatorial; N4 on C5 axial; C6 on C5 equatorial; N9 on C10 equatorial | 0.027 |
| 3 | C1-C2-C3-N4 34°; C3-N4-C5-C6 139°; C1-C2-C15-C16 -154°; N4 on C5 axial; C14 on C5 equatorial; O11 on C10 equatorial; N4 on C5 axial; C6 on C5 equatorial; N9 on C10 equatorial | 0.095 |
| 4 | C1-C2-C3-N4 -176°; C3-N4-C5-C6 -74°; C1-C2-C15-C16 -150°; N4 on C5 axial; C14 on C5 equatorial; O11 on C10 equatorial; N4 on C5 axial; C6 on C5 equatorial; N9 on C10 equatorial | 0.119 |